# Computed tautomeric equilibria (gas phase, 298.15 K, machine-learned potential, ±0.018 eV)

tautomer A,tautomer B,ΔH (A to B) (eV),ΔG (A to B) (eV),B at equilibrium (%)
N=c1cnn(CN=O)[nH]1,Nc1cnn(C=NO)n1,-1.766,-1.764,>99
N=c1cnn(C=NO)[nH]1,Nc1cnn(C=NO)n1,-1.064,-1.051,>99
Nc1cnn(CN=O)n1,Nc1cnn(C=NO)n1,-0.629,-0.601,>99